# Calculated bond lengths and angles (isolated molecules, atoms numbered as in the SMILES, hydrogens last)

## CC(C)(C)COC(=O)[C@H](N)C(=O)O

bond,length (Å)
C1-C2,1.527
C2-C3,1.527
C2-C4,1.526
C2-C5,1.518
C5-O6,1.444
O6-C7,1.322
C7=O8,1.207
C7-C9,1.520
C9-N10,1.454
C9-C11,1.548
C11=O12,1.198
C11-O13,1.329

angle,value (degrees)
C1-C2-C3,110.0
C1-C2-C4,110.3
C1-C2-C5,109.8
C3-C2-C4,109.7
C3-C2-C5,106.9
C4-C2-C5,110.2
C2-C5-O6,108.4
C5-O6-C7,115.8
O6-C7-O8,125.7
O6-C7-C9,112.0
O8-C7-C9,122.3
C7-C9-N10,111.6
C7-C9-C11,108.7
N10-C9-C11,110.2

## CC(C)(C)COC(=O)[C@H](N)C(F)(F)F

bond,length (Å)
C1-C2,1.526
C2-C3,1.526
C2-C4,1.527
C2-C5,1.518
C5-O6,1.443
O6-C7,1.330
C7=O8,1.202
C7-C9,1.522
C9-N10,1.439
C9-C11,1.529
C11-F12,1.334
C11-F13,1.334
C11-F14,1.340

angle,value (degrees)
C1-C2-C3,110.2
C1-C2-C4,109.8
C1-C2-C5,110.1
C3-C2-C4,109.8
C3-C2-C5,110.2
C4-C2-C5,106.8
C2-C5-O6,108.7
C5-O6-C7,115.1
O6-C7-O8,125.4
O6-C7-C9,111.4
O8-C7-C9,123.2
C7-C9-N10,108.6
C7-C9-C11,109.2
N10-C9-C11,113.5

## CC(C)(C)COC(=O)[C@H](N)CO

bond,length (Å)
C1-C2,1.527
C2-C3,1.527
C2-C4,1.526
C2-C5,1.523
C5-O6,1.442
O6-C7,1.335
C7=O8,1.205
C7-C9,1.519
C9-N10,1.456
C9-C11,1.526
C11-O12,1.409

angle,value (degrees)
C1-C2-C3,109.9
C1-C2-C4,109.9
C1-C2-C5,110.5
C3-C2-C4,109.8
C3-C2-C5,106.7
C4-C2-C5,110.0
C2-C5-O6,111.3
C5-O6-C7,117.3
O6-C7-O8,125.3
O6-C7-C9,110.8
O8-C7-C9,123.9
C7-C9-N10,108.5
C7-C9-C11,110.7
N10-C9-C11,108.5

## CC(C)(C)COC(=O)[C@H](N)Cc1ccccc1

bond,length (Å)
C1-C2,1.526
C2-C3,1.526
C2-C4,1.527
C2-C5,1.520
C5-O6,1.438
O6-C7,1.343
C7=O8,1.204
C7-C9,1.525
C9-N10,1.448
C9-C11,1.537
C11-C12,1.505
C12:C13,1.396
C13:C14,1.390
C14:C15,1.390
C15:C16,1.391
C16:C17,1.391
C17:C12,1.396

angle,value (degrees)
C1-C2-C3,110.0
C1-C2-C4,109.7
C1-C2-C5,110.1
C3-C2-C4,109.7
C3-C2-C5,110.2
C4-C2-C5,107.1
C2-C5-O6,108.8
C5-O6-C7,115.2
O6-C7-O8,123.7
O6-C7-C9,111.3
O8-C7-C9,125.0
C7-C9-N10,113.1
C7-C9-C11,110.7
N10-C9-C11,110.6

## CC(C)(C)COC(=O)[C@H](N)Cl

bond,length (Å)
C1-C2,1.526
C2-C3,1.527
C2-C4,1.527
C2-C5,1.523
C5-O6,1.444
O6-C7,1.330
C7=O8,1.202
C7-C9,1.517
C9-N10,1.399
C9-Cl11,1.855

angle,value (degrees)
C1-C2-C3,109.9
C1-C2-C4,109.9
C1-C2-C5,110.0
C3-C2-C4,109.8
C3-C2-C5,110.6
C4-C2-C5,106.6
C2-C5-O6,111.6
C5-O6-C7,117.1
O6-C7-O8,126.6
O6-C7-C9,110.6
O8-C7-C9,122.9
C7-C9-N10,110.0
C7-C9-Cl11,104.0
N10-C9-Cl11,114.9

## CC(C)(C)COC(=O)[C@H](N)O

bond,length (Å)
C1-C2,1.526
C2-C3,1.527
C2-C4,1.527
C2-C5,1.523
C5-O6,1.443
O6-C7,1.327
C7=O8,1.208
C7-C9,1.521
C9-N10,1.442
C9-O11,1.407

angle,value (degrees)
C1-C2-C3,109.8
C1-C2-C4,110.0
C1-C2-C5,109.9
C3-C2-C4,109.9
C3-C2-C5,110.3
C4-C2-C5,106.8
C2-C5-O6,111.0
C5-O6-C7,117.2
O6-C7-O8,126.1
O6-C7-C9,112.4
O8-C7-C9,121.5
C7-C9-N10,106.3
C7-C9-O11,108.9
N10-C9-O11,115.5